## Computed isomers (gas phase, 298.15 K)

### C9H12F3N5O2S (±0.3 kcal/mol)

isomer: ΔH relative to the lowest isomer listed (kcal/mol)
- C[C@@H]1N(C(N)=O)c2nsnc2[C@]1(OC(F)(F)F)N(C)C: 0.0
- C[C@@H]1N(C(N)=O)c2nsnc2[C@@]1(OC(F)(F)F)N(C)C: 0.5

### C10H11NO3 (±0.6 kcal/mol)

- CC(=O)C[C@@H](C(=O)O)c1ccncc1: 0.0
- CC(=O)CCc1ccc([N+](=O)[O-])cc1: 69.3
- C=CCCC(=O)O/N=C\c1ccco1: 73.6
- Cc1ccc([C@@H](C=O)C[N+](=O)[O-])cc1: 75.1
- O=CCCCc1ccc([N+](=O)[O-])cc1: 76.5
- O=[N+]([O-])c1ccc(CC[C@@H]2CO2)cc1: 98.9

### C10H19NOSi (±0.2 kcal/mol)

- C#CCC/N=C(\C[Si](C)(C)C)OC: 0.0
- C#CCC/N=C(/C[Si](C)(C)C)OC: 4.8

### C8H15F2N3O (±0.2 kcal/mol)

- C[C@@H]1CCCN[C@@H](C(F)(F)/C=N/O)N1: 0.0
- C[C@@H]1CCCN[C@H](C(F)(F)/C=N/O)N1: 0.5
- C[C@@H]1CCCN[C@@H](C(F)(F)/C=N\O)N1: 1.7
- C[C@@H]1CCCN[C@H](C(F)(F)/C=N\O)N1: 1.9

### C11H16O2 (±0.6 kcal/mol)

- CC(=O)C/C=C\[C@@H]1C[C@@H]1CC(C)=O: 0.0
- C=C(C)C(=O)/C=C/[C@@H](O)C1CCC1: 16.0
- C=C[C@@H](OC/C=C/[C@H]1CO1)C(=C)C: 50.7

### C12H14OS (±0.2 kcal/mol)

- O=C1CC[C@@H](c2ccccc2)C[C@H]1S: 0.0
- O=C1CC[C@@H](c2ccccc2)C[C@@H]1S: 0.1

### C8H6N2O2 (±0.5 kcal/mol)

- CC(=O)c1noc2ncccc12: 0.0
- N#C[C@@H]1NC(=O)[C@H]1c1ccco1: 3.4
- C#Cc1cnc(OC(C)=O)nc1: 7.1

### C4H5F3N2O3 (±0.5 kcal/mol)

- NC(=O)[C@@H](NC(F)(F)F)C(=O)O: 0.0
- CC(=O)NC(=O)NOC(F)(F)F: 42.4
- CC(=O)ONC(=O)NC(F)(F)F: 44.2
- NC(=O)C[C@@H](N=O)OC(F)(F)F: 72.0
- O=C(CC(F)(F)F)NC[N+](=O)[O-]: 80.8
- N=C(CC(F)(F)F)OC[N+](=O)[O-]: 98.9